Bond lengths and angles (calculated, gas phase, atoms numbered as in the SMILES, hydrogens last):

O=C(O)CSCc1ccc(C(F)(F)F)cc1:

bond	length (Å)
O1=C2	1.206
C2-O3	1.344
C2-C4	1.500
C4-S5	1.810
S5-C6	1.817
C6-C7	1.500
C7:C8	1.391
C8:C9	1.393
C9:C10	1.386
C10-C11	1.499
C11-F12	1.341
C11-F13	1.341
C11-F14	1.335
C10:C15	1.395
C15:C16	1.384
C16:C7	1.398

angle	value (degrees)
O1-C2-O3	123.0
O1-C2-C4	124.6
O3-C2-C4	112.4
C2-C4-S5	109.7
C4-S5-C6	99.9
S5-C6-C7	113.0
C6-C7-C8	120.3
C6-C7-C16	120.5
C8-C7-C16	119.2
C7-C8-C9	120.5
C8-C9-C10	119.6
C9-C10-C11	121.0
C9-C10-C15	120.4
C11-C10-C15	118.6

OCNc1ccccc1:

bond	length (Å)
O1-C2	1.417
C2-N3	1.432
N3-C4	1.399
C4:C5	1.399
C5:C6	1.386
C6:C7	1.393
C7:C8	1.388
C8:C9	1.392
C9:C4	1.398

angle	value (degrees)
O1-C2-N3	114.9
C2-N3-C4	119.8
N3-C4-C5	119.1
N3-C4-C9	122.3
C5-C4-C9	118.5
C4-C5-C6	120.8
C5-C6-C7	120.6
C6-C7-C8	118.9
C7-C8-C9	121.0
C8-C9-C4	120.3